## Vibrations (calculated, gas phase, harmonic)

### CCS[C@@]1(Br)CC[C@@H](OC)[C@@H]2[C@@H]3CCCN[C@H]3CC[C@@H]21, C16H28BrNOS

Vibrational wavenumbers, cm⁻¹: 41, 52, 58, 72, 83, 102, 120, 133, 156, 163, 181, 196, 206, 214, 220, 231, 247, 268, 282, 320, 330, 334, 359, 390, 402, 433, 443, 478, 504, 518, 541, 577, 591, 656, 683, 702, 747, 766, 773, 790, 815, 859, 866, 887, 890, 898, 936, 956, 992, 993, 1004, 1011, 1023, 1041, 1052, 1058, 1069, 1079, 1088, 1108, 1120, 1124, 1148, 1154, 1160, 1168, 1181, 1183, 1196, 1208, 1210, 1230, 1250, 1265, 1272, 1279, 1288, 1300, 1307, 1311, 1318, 1325, 1339, 1341, 1352, 1357, 1362, 1369, 1380, 1388, 1393, 1399, 1406, 1418, 1422, 1442, 1474, 1480, 1487, 1491, 1493, 1497, 1498, 1500, 1502, 1503, 1506, 1506, 1512, 1519, 2960, 2982, 2995, 3013, 3024, 3027, 3035, 3039, 3042, 3045, 3046, 3048, 3055, 3057, 3058, 3058, 3069, 3088, 3094, 3096, 3102, 3105, 3107, 3113, 3114, 3131, 3135, 3533
Zero-point energy: 268.0 kcal/mol
Entropy at 298.15 K (vibrations below 60 cm^-1 counted as 60): 622.4 J/(mol K)
Rotational constants (GHz): 0.370, 0.175, 0.164

### CCS[C@@]1(C)[C@H](C#N)N(C)c2c(NN)cncc2[C@@H]1S(N)(=O)=O, C13H20N6O2S2

Vibrational wavenumbers, cm⁻¹: 36, 48, 55, 73, 86, 103, 109, 117, 140, 153, 169, 177, 198, 208, 213, 217, 238, 245, 252, 270, 287, 300, 309, 318, 331, 336, 349, 361, 385, 412, 428, 435, 444, 466, 496, 532, 555, 578, 596, 611, 620, 631, 654, 680, 698, 755, 766, 776, 795, 810, 837, 840, 894, 908, 929, 940, 948, 981, 994, 1017, 1059, 1068, 1082, 1086, 1098, 1138, 1148, 1164, 1174, 1178, 1193, 1199, 1232, 1245, 1258, 1292, 1296, 1308, 1313, 1328, 1335, 1350, 1357, 1393, 1406, 1419, 1427, 1452, 1466, 1477, 1482, 1498, 1503, 1505, 1511, 1522, 1538, 1546, 1586, 1625, 1631, 1690, 2299, 3022, 3044, 3048, 3055, 3068, 3087, 3104, 3120, 3126, 3141, 3141, 3145, 3172, 3181, 3184, 3450, 3538, 3551, 3569, 3656
Zero-point energy: 216.4 kcal/mol
Entropy at 298.15 K (vibrations below 60 cm^-1 counted as 60): 664.3 J/(mol K)
Rotational constants (GHz): 0.331, 0.197, 0.158

### CCS[C@@]1(C)[C@H](C#N)N(C)c2c(NN)cncc2[C@H]1S(N)(=O)=O, C13H20N6O2S2

Vibrational wavenumbers, cm⁻¹: 33, 46, 54, 63, 71, 91, 105, 114, 125, 140, 155, 180, 192, 197, 220, 223, 235, 241, 244, 257, 265, 281, 298, 304, 314, 327, 351, 365, 390, 403, 417, 428, 439, 469, 499, 545, 562, 579, 599, 610, 623, 632, 650, 703, 716, 768, 785, 795, 796, 814, 845, 877, 893, 908, 934, 944, 971, 1002, 1005, 1026, 1053, 1054, 1080, 1089, 1098, 1122, 1146, 1160, 1173, 1185, 1198, 1201, 1214, 1240, 1280, 1285, 1297, 1304, 1321, 1334, 1340, 1354, 1358, 1397, 1400, 1415, 1419, 1450, 1467, 1482, 1494, 1498, 1502, 1504, 1510, 1514, 1530, 1544, 1587, 1620, 1629, 1690, 2289, 3028, 3041, 3044, 3045, 3060, 3079, 3104, 3113, 3121, 3126, 3137, 3139, 3166, 3169, 3185, 3447, 3535, 3543, 3570, 3652
Zero-point energy: 216.2 kcal/mol
Entropy at 298.15 K (vibrations below 60 cm^-1 counted as 60): 673.0 J/(mol K)
Rotational constants (GHz): 0.361, 0.193, 0.157

### CCS[C@]1(C)[C@H](C#N)N(C)c2c(NN)cncc2[C@@H]1S(N)(=O)=O, C13H20N6O2S2

Vibrational wavenumbers, cm⁻¹: 21, 48, 52, 86, 100, 103, 117, 121, 136, 148, 186, 192, 196, 202, 220, 233, 244, 245, 257, 276, 284, 296, 313, 319, 326, 332, 346, 354, 372, 399, 411, 427, 456, 494, 501, 509, 537, 580, 595, 609, 611, 633, 644, 678, 710, 732, 765, 793, 807, 813, 840, 891, 900, 924, 938, 956, 962, 975, 1003, 1015, 1048, 1053, 1077, 1090, 1107, 1139, 1152, 1164, 1172, 1178, 1188, 1200, 1241, 1258, 1263, 1281, 1296, 1298, 1305, 1324, 1335, 1342, 1352, 1387, 1392, 1415, 1418, 1458, 1465, 1478, 1492, 1498, 1501, 1504, 1508, 1520, 1536, 1540, 1554, 1622, 1628, 1690, 2298, 3007, 3020, 3036, 3037, 3044, 3082, 3117, 3119, 3120, 3126, 3152, 3157, 3164, 3184, 3219, 3448, 3532, 3548, 3568, 3663
Zero-point energy: 216.4 kcal/mol
Entropy at 298.15 K (vibrations below 60 cm^-1 counted as 60): 660.0 J/(mol K)
Rotational constants (GHz): 0.332, 0.207, 0.150